## Geometry, computed (gas phase, Å, at the energy minimum)

33
C12H14N4O3
O 1.150 -0.499 -2.277
H -0.315 1.130 -0.075
C 1.744 1.224 0.669
H 2.913 3.057 0.079
N -1.002 -2.564 -2.740
O 2.120 1.440 4.252
O 3.464 1.773 2.586
C 0.760 -0.367 -1.133
C 0.258 -1.560 -0.341
C 1.902 2.664 0.116
C 0.177 0.626 2.583
H 0.526 2.855 -1.669
H 0.037 0.583 3.652
N -2.004 -1.221 0.485
H 0.481 -1.446 0.717
C -3.332 -1.333 0.329
H -4.941 -1.989 -0.934
H 2.656 0.658 0.475
H 1.261 3.356 0.661
H 1.985 1.884 -1.940
H 0.734 -2.460 -0.729
C -1.236 -1.646 -0.507
H -0.120 -2.089 -2.863
N 2.381 1.452 3.060
C -1.800 -2.147 -1.708
H -1.509 -2.754 -3.588
C 1.333 1.056 2.089
H -0.622 0.297 1.934
C -3.871 -1.877 -0.821
N -3.116 -2.276 -1.848
C 0.696 0.970 -0.455
H -3.957 -0.991 1.141
C 1.250 2.195 -1.201
SMILES: C=C([C@@H]1CC[C@H]1C(=O)Cc1nccnc1N)[N+](=O)[O-]